## Computed effects of one substituent (gas phase, 298.15 K, ±0.6 kcal/mol)

### Addition of hydrogen cyanide to the carbonyl group with C#N

substituent: molecule; product; reaction enthalpy (kcal/mol)
dihydroxyboryl: Cc1ccc(C(C=O)CB(O)O)cc1; Cc1ccc(C(CB(O)O)C(O)C#N)cc1; -12.7
isopropenyl: C=C(C)CC(C=O)c1ccc(C)cc1; C=C(C)CC(c1ccc(C)cc1)C(O)C#N; -14.0
dimethylphosphino: Cc1ccc(C(C=O)CP(C)C)cc1; Cc1ccc(C(CP(C)C)C(O)C#N)cc1; -14.0
H: Cc1ccc(C(C)C=O)cc1; Cc1ccc(C(C)C(O)C#N)cc1; -14.7
cyclobutyl: Cc1ccc(C(C=O)CC2CCC2)cc1; Cc1ccc(C(CC2CCC2)C(O)C#N)cc1; -14.7
methoxycarbonyl: COC(=O)CC(C=O)c1ccc(C)cc1; COC(=O)CC(c1ccc(C)cc1)C(O)C#N; -13.8
nitro: Cc1ccc(C(C=O)C[N+](=O)[O-])cc1; Cc1ccc(C(C[N+](=O)[O-])C(O)C#N)cc1; -12.2

### Bond dissociation enthalpy

substituent: molecule; product; bond dissociation enthalpy (kcal/mol)
hydroxymethyl: OCC1CCC=C1c1ccc(F)cc1; OCC1C[CH]C=C1c1ccc(F)cc1 + [H]; 80.1
hydroxy: OC1CCC=C1c1ccc(F)cc1; OC1C[CH]C=C1c1ccc(F)cc1 + [H]; 80.7
dimethylphosphino: CP(C)C1CCC=C1c1ccc(F)cc1; CP(C)C1C[CH]C=C1c1ccc(F)cc1 + [H]; 79.5
carboxy: O=C(O)C1CCC=C1c1ccc(F)cc1; O=C(O)C1C[CH]C=C1c1ccc(F)cc1 + [H]; 80.8
bromo: Fc1ccc(C2=CCCC2Br)cc1; Fc1ccc(C2=C[CH]CC2Br)cc1 + [H]; 79.8
H: Fc1ccc(C2=CCCC2)cc1; Fc1ccc(C2=C[CH]CC2)cc1 + [H]; 79.7

### Imine formation with methylamine with CN

substituent: molecule; product; reaction enthalpy (kcal/mol)
difluoromethyl: O=C(CCO)CC(F)F; CN=C(CCO)CC(F)F + O; -0.1
2-furyl: O=C(CCO)Cc1ccco1; CN=C(CCO)Cc1ccco1 + O; -1.2
nitro: O=C(CCO)C[N+](=O)[O-]; CN=C(CCO)C[N+](=O)[O-] + O; -1.2
methylsulfinyl: CS(=O)CC(=O)CCO; CN=C(CCO)CS(C)=O + O; 1.4
tert-butyl: CC(C)(C)CC(=O)CCO; CN=C(CCO)CC(C)(C)C + O; 3.9
methylsulfonyl: CS(=O)(=O)CC(=O)CCO; CN=C(CCO)CS(C)(=O)=O + O; -3.2
trimethylsilyl: C[Si](C)(C)CC(=O)CCO; CN=C(CCO)C[Si](C)(C)C + O; 0.1
methyl: CCC(=O)CCO; CCC(CCO)=NC + O; 0.0